Reaction thermochemistry, calculated (isolated molecules, 298.15 K, from a machine-learned potential, ±3 kJ/mol)

| reaction | reaction enthalpy (kJ/mol) |
| --- | --- |
| C=C(CN)COC=CS(C)=O + hydrogen chloride, Cl ⇌ CS(=O)C=COCC(CN)CCl | -59 |
| C=C(CN)COC=CS(C)=O + water, O ⇌ C=C(CN)COCC(O)S(C)=O | -37 |
| C=C(CN)COC=C[N+](=O)[O-] + 3 hydrogen, [H][H] ⇌ C=C(CN)COC=CN + 2 water, O | -442 |
| C=C(CN)COC=C[N+](=O)[O-] + hydrogen chloride, Cl ⇌ C=C(CN)COC(Cl)C[N+](=O)[O-] | -63 |
| C=C(CO)COC=Cc1cccs1 + 1,3-butadiene, C=CC=C ⇌ OCC1(COC=Cc2cccs2)CC=CCC1 | -162 |
| C=C(CO)COC=Cc1cccs1 + chlorine, ClCl ⇌ C=C(CO)COC=Cc1cc(Cl)cs1 + hydrogen chloride, Cl | -109 |
| C=C(COC)COC=CBr + chlorine, ClCl ⇌ C=C(COC)C(Cl)OC=CBr + hydrogen chloride, Cl | -131 |
| C=C(COC)COC=CBr + bromine, BrBr ⇌ C=C(COC)COC(Br)C(Br)Br | -105 |
| C=C(COC)COC=COC(F)(F)F + hydrogen chloride, Cl ⇌ C=C(COC)COCC(Cl)OC(F)(F)F | -58 |
| C=C(COC)COC=COC(F)(F)F + methane, C ⇌ C=C(C)COC=COC(F)(F)F + dimethyl ether, COC | 19 |
| C=C(COC=CB(O)O)[N+](=O)[O-] + hydrogen bromide, Br ⇌ O=[N+]([O-])C(CBr)COC=CB(O)O | -71 |
| C=C(COC=CB(O)O)[N+](=O)[O-] + methane, C ⇌ C=C(C)[N+](=O)[O-] + COC=CB(O)O | 7 |